Calculated positions (bohr) and forces (hartree/bohr, ±0.00018), distorted molecules. Atoms in the order of the SMILES, hydrogens last

**C=C[C@@H](Br)C=O**

Energy above the relaxed shape: 0.0393 hartree

11
positions, forces
C -2.376 -0.574 -2.593 0.0026 -0.0039 0.0066
C -0.289 0.358 -1.538 0.0009 0.0396 -0.0378
C 1.046 -0.396 0.653 -0.0648 -0.1445 0.0610
Br 4.302 -1.859 0.096 0.0140 0.0052 -0.0050
C 1.121 1.220 2.869 0.0189 0.0471 0.0065
O 0.181 0.975 4.925 -0.0021 -0.0108 -0.0082
H -3.182 0.276 -4.263 0.0013 0.0004 0.0004
H -3.320 -2.209 -1.810 0.0002 -0.0004 0.0009
H 0.656 1.987 -2.342 -0.0064 0.0053 -0.0125
H -0.187 -2.351 1.497 0.0333 0.0526 -0.0224
H 2.253 2.897 2.363 0.0021 0.0093 0.0107

**COc1cccc(CCC(=O)O)c1**

Energy above the relaxed shape: 0.4260 hartree

25
positions, forces
C 1.259 -3.789 4.854 -0.0418 0.0401 0.1160
O -1.683 -2.764 5.138 0.1246 -0.0298 -0.0206
C -1.770 -1.319 3.058 -0.0843 0.0191 -0.0506
C -4.116 -0.233 2.862 -0.0464 0.0593 0.0301
C -4.917 1.211 0.609 -0.0279 -0.0443 0.0278
C -3.434 0.788 -1.566 -0.0015 0.0643 -0.0105
C -0.545 -0.142 -1.359 -0.2020 0.1190 -0.2108
C 0.512 -0.201 -4.113 0.0809 -0.0463 0.1404
C 1.892 2.221 -4.129 0.0041 -0.0185 0.1289
C 3.886 2.300 -1.974 0.1079 -0.0400 0.0536
O 4.916 0.362 -0.937 -0.0537 0.0927 -0.0459
O 5.139 4.890 -1.405 -0.5101 -0.0371 -0.4770
C -0.502 -1.311 0.602 0.1600 -0.1586 0.2021
H 1.626 -4.364 6.860 -0.0038 0.0034 -0.0182
H 1.229 -5.354 3.802 -0.0028 -0.0529 -0.0493
H 2.644 -2.362 4.428 -0.0078 0.0086 -0.0102
H -5.510 -0.102 4.754 0.0422 -0.0082 -0.0548
H -7.143 1.888 1.002 0.0663 -0.0125 -0.0313
H -4.199 1.709 -3.401 0.0182 -0.0175 0.0282
H -0.737 -0.165 -5.542 -0.0487 -0.0162 -0.0420
H 1.809 -1.969 -3.646 -0.0167 0.0330 -0.0411
H 0.755 3.706 -3.582 -0.0309 0.0372 -0.0086
H 2.867 2.350 -5.623 0.0720 0.0299 -0.1211
H 6.105 4.866 -0.462 0.4503 -0.0342 0.4448
H 1.604 -2.322 0.472 -0.0479 0.0095 0.0201